Computed tautomeric equilibria (isolated molecules, 298.15 K, machine-learned potential, ±1.7 kJ/mol):

tautomer A: tautomer B, ΔH (A to B) (kJ/mol), ΔG (A to B) (kJ/mol), B at equilibrium (%)
- CC(=O)OCC(C)C#N: C=C(O)OCC(C)C#N, 110.6, 111.9, <1